## Computed enthalpies of isomers (isolated molecules, 298.15 K)

### C13H19NO2S (±0.3 kcal/mol)

isomer,relative enthalpy (kcal/mol)
CS(=O)(=O)[C@H]1C[C@@H](CN)CCc2ccccc21,0.9
CS(=O)(=O)[C@H]1C[C@H](CN)CCc2ccccc21,0.0

### C12H11N (±0.6 kcal/mol)

isomer,relative enthalpy (kcal/mol)
C#CCCc1cccc(CC#N)c1,46.4
C#Cc1cc2cccc(CC)c2[nH]1,34.4
C#Cc1cccc2cc(CC)[nH]c12,32.1
C=Cc1ccc2c(C=C)c[nH]c2c1,22.4
C=Cc1cc2cccc(C=C)c2[nH]1,19.9
C=Cc1ccc(-c2ccccc2)[nH]1,13.7
c1ccc(Cc2cccnc2)cc1 (3-benzylpyridine),5.8
C=Cc1cccc2ccc(N)cc12,5.7
C=Cc1ccc2cccc(N)c2c1,4.5
c1ccc(Cc2ccccn2)cc1 (2-benzylpyridine),4.0
Cc1ccc(-c2cccnc2)cc1 (3-(4-methylphenyl)pyridine),1.6
Cc1ccc(-c2ccccn2)cc1 (2-(4-methylphenyl)pyridine),0.0

### C15H30N2O2SSi2 (±0.3 kcal/mol)

isomer,relative enthalpy (kcal/mol)
C[Si](C)(C)[C@H]1C[C@H](NN)[C@H]([Si](C)(C)C)c2occ(O)c2[C@@H]1S,2.6
C[Si](C)(C)[C@H]1C[C@H](NN)[C@@H]([Si](C)(C)C)c2occ(O)c2[C@@H]1S,1.6
C[Si](C)(C)[C@H]1C[C@H](NN)[C@H]([Si](C)(C)C)c2occ(O)c2[C@H]1S,1.2
C[Si](C)(C)[C@H]1C[C@@H](NN)[C@H]([Si](C)(C)C)c2occ(O)c2[C@H]1S,0.0